Enthalpies of isomers, calculated (isolated molecules, 298.15 K, ±3 kJ/mol)

**C8H17N3OS2Si**

isomer	relative enthalpy (kJ/mol)
CSc1nc(N(N)[Si](C)(C)C)oc1SC	0.0
CSc1nc([Si](C)(C)CNO)c(SC)[nH]1	109.9

**C13H15F**

isomer	relative enthalpy (kJ/mol)
CC[C@H]1CCC=C1c1ccc(F)cc1	0.0
CC/C(=C/c1ccc(F)cc1)C1CC1	100.6